Effects of one substituent (calculated, isolated molecules, 298.15 K, ±0.5 kcal/mol):

**Bond dissociation enthalpy**

{"substituent": "carbamoyl", "molecule": "NC(=O)c1cccc(NC(=O)CCl)c1", "product": "NC(=O)c1[c]ccc(NC(=O)CCl)c1 + [H]", "bond_dissociation_enthalpy_kcal_per_mol": 111.9}
{"substituent": "dimethylamino", "molecule": "CN(C)c1cccc(NC(=O)CCl)c1", "product": "CN(C)c1[c]ccc(NC(=O)CCl)c1 + [H]", "bond_dissociation_enthalpy_kcal_per_mol": 112.0}
{"substituent": "tert-butyl", "molecule": "CC(C)(C)c1cccc(NC(=O)CCl)c1", "product": "CC(C)(C)c1[c]ccc(NC(=O)CCl)c1 + [H]", "bond_dissociation_enthalpy_kcal_per_mol": 112.1}
{"substituent": "acetyl", "molecule": "CC(=O)c1cccc(NC(=O)CCl)c1", "product": "CC(=O)c1[c]ccc(NC(=O)CCl)c1 + [H]", "bond_dissociation_enthalpy_kcal_per_mol": 112.7}
{"substituent": "isopropyl", "molecule": "CC(C)c1cccc(NC(=O)CCl)c1", "product": "CC(C)c1[c]ccc(NC(=O)CCl)c1 + [H]", "bond_dissociation_enthalpy_kcal_per_mol": 113.0}
{"substituent": "vinyl", "molecule": "C=Cc1cccc(NC(=O)CCl)c1", "product": "C=Cc1[c]ccc(NC(=O)CCl)c1 + [H]", "bond_dissociation_enthalpy_kcal_per_mol": 113.2}
{"substituent": "phenyl", "molecule": "O=C(CCl)Nc1cccc(-c2ccccc2)c1", "product": "O=C(CCl)Nc1cc[c]c(-c2ccccc2)c1 + [H]", "bond_dissociation_enthalpy_kcal_per_mol": 113.2}
{"substituent": "cyclopropyl", "molecule": "O=C(CCl)Nc1cccc(C2CC2)c1", "product": "O=C(CCl)Nc1cc[c]c(C2CC2)c1 + [H]", "bond_dissociation_enthalpy_kcal_per_mol": 113.2}
{"substituent": "aminomethyl", "molecule": "NCc1cccc(NC(=O)CCl)c1", "product": "NCc1[c]ccc(NC(=O)CCl)c1 + [H]", "bond_dissociation_enthalpy_kcal_per_mol": 113.3}
{"substituent": "benzyl", "molecule": "O=C(CCl)Nc1cccc(Cc2ccccc2)c1", "product": "O=C(CCl)Nc1cc[c]c(Cc2ccccc2)c1 + [H]", "bond_dissociation_enthalpy_kcal_per_mol": 113.3}
{"substituent": "ethyl", "molecule": "CCc1cccc(NC(=O)CCl)c1", "product": "CCc1[c]ccc(NC(=O)CCl)c1 + [H]", "bond_dissociation_enthalpy_kcal_per_mol": 113.3}
{"substituent": "methyl", "molecule": "Cc1cccc(NC(=O)CCl)c1", "product": "Cc1[c]ccc(NC(=O)CCl)c1 + [H]", "bond_dissociation_enthalpy_kcal_per_mol": 113.4}
{"substituent": "hydroxymethyl", "molecule": "O=C(CCl)Nc1cccc(CO)c1", "product": "O=C(CCl)Nc1cc[c]c(CO)c1 + [H]", "bond_dissociation_enthalpy_kcal_per_mol": 113.4}
{"substituent": "H", "molecule": "O=C(CCl)Nc1ccccc1", "product": "O=C(CCl)Nc1cc[c]cc1 + [H]", "bond_dissociation_enthalpy_kcal_per_mol": 113.5}
{"substituent": "methylthio", "molecule": "CSc1cccc(NC(=O)CCl)c1", "product": "CSc1[c]ccc(NC(=O)CCl)c1 + [H]", "bond_dissociation_enthalpy_kcal_per_mol": 113.7}
{"substituent": "acetamido", "molecule": "CC(=O)Nc1cccc(NC(=O)CCl)c1", "product": "CC(=O)Nc1[c]ccc(NC(=O)CCl)c1 + [H]", "bond_dissociation_enthalpy_kcal_per_mol": 113.8}
{"substituent": "mercapto", "molecule": "O=C(CCl)Nc1cccc(S)c1", "product": "O=C(CCl)Nc1cc[c]c(S)c1 + [H]", "bond_dissociation_enthalpy_kcal_per_mol": 114.0}
{"substituent": "amino", "molecule": "Nc1cccc(NC(=O)CCl)c1", "product": "Nc1[c]ccc(NC(=O)CCl)c1 + [H]", "bond_dissociation_enthalpy_kcal_per_mol": 114.0}
{"substituent": "methoxy", "molecule": "COc1cccc(NC(=O)CCl)c1", "product": "COc1[c]ccc(NC(=O)CCl)c1 + [H]", "bond_dissociation_enthalpy_kcal_per_mol": 114.1}
{"substituent": "formyl", "molecule": "O=Cc1cccc(NC(=O)CCl)c1", "product": "O=Cc1[c]ccc(NC(=O)CCl)c1 + [H]", "bond_dissociation_enthalpy_kcal_per_mol": 114.2}
{"substituent": "acetoxy", "molecule": "CC(=O)Oc1cccc(NC(=O)CCl)c1", "product": "CC(=O)Oc1[c]ccc(NC(=O)CCl)c1 + [H]", "bond_dissociation_enthalpy_kcal_per_mol": 114.3}
{"substituent": "methoxycarbonyl", "molecule": "COC(=O)c1cccc(NC(=O)CCl)c1", "product": "COC(=O)c1[c]ccc(NC(=O)CCl)c1 + [H]", "bond_dissociation_enthalpy_kcal_per_mol": 114.5}
{"substituent": "carboxy", "molecule": "O=C(CCl)Nc1cccc(C(=O)O)c1", "product": "O=C(CCl)Nc1cc[c]c(C(=O)O)c1 + [H]", "bond_dissociation_enthalpy_kcal_per_mol": 114.6}
{"substituent": "ethynyl", "molecule": "C#Cc1cccc(NC(=O)CCl)c1", "product": "C#Cc1[c]ccc(NC(=O)CCl)c1 + [H]", "bond_dissociation_enthalpy_kcal_per_mol": 114.7}
{"substituent": "hydroxy", "molecule": "O=C(CCl)Nc1cccc(O)c1", "product": "O=C(CCl)Nc1cc[c]c(O)c1 + [H]", "bond_dissociation_enthalpy_kcal_per_mol": 114.8}
{"substituent": "bromo", "molecule": "O=C(CCl)Nc1cccc(Br)c1", "product": "O=C(CCl)Nc1cc[c]c(Br)c1 + [H]", "bond_dissociation_enthalpy_kcal_per_mol": 114.8}
{"substituent": "trifluoromethyl", "molecule": "O=C(CCl)Nc1cccc(C(F)(F)F)c1", "product": "O=C(CCl)Nc1cc[c]c(C(F)(F)F)c1 + [H]", "bond_dissociation_enthalpy_kcal_per_mol": 114.9}
{"substituent": "methylsulfonyl", "molecule": "CS(=O)(=O)c1cccc(NC(=O)CCl)c1", "product": "CS(=O)(=O)c1[c]ccc(NC(=O)CCl)c1 + [H]", "bond_dissociation_enthalpy_kcal_per_mol": 115.1}
{"substituent": "chloro", "molecule": "O=C(CCl)Nc1cccc(Cl)c1", "product": "O=C(CCl)Nc1cc[c]c(Cl)c1 + [H]", "bond_dissociation_enthalpy_kcal_per_mol": 115.2}
{"substituent": "cyano", "molecule": "N#Cc1cccc(NC(=O)CCl)c1", "product": "N#Cc1[c]ccc(NC(=O)CCl)c1 + [H]", "bond_dissociation_enthalpy_kcal_per_mol": 115.3}
{"substituent": "fluoro", "molecule": "O=C(CCl)Nc1cccc(F)c1", "product": "O=C(CCl)Nc1cc[c]c(F)c1 + [H]", "bond_dissociation_enthalpy_kcal_per_mol": 116.0}
{"substituent": "nitro", "molecule": "O=C(CCl)Nc1cccc([N+](=O)[O-])c1", "product": "O=C(CCl)Nc1cc[c]c([N+](=O)[O-])c1 + [H]", "bond_dissociation_enthalpy_kcal_per_mol": 116.3}

**Hydrolysis of the C(=O)-N bond with O**

{"substituent": "fluoro", "molecule": "C=CCN(C=O)CF", "product": "C=CCNCF + O=CO", "reaction_enthalpy_kcal_per_mol": 5.1}
{"substituent": "hydroxymethyl", "molecule": "C=CCN(C=O)CCO", "product": "C=CCNCCO + O=CO", "reaction_enthalpy_kcal_per_mol": 8.3}
{"substituent": "difluoromethyl", "molecule": "C=CCN(C=O)CC(F)F", "product": "C=CCNCC(F)F + O=CO", "reaction_enthalpy_kcal_per_mol": 8.6}
{"substituent": "2-furyl", "molecule": "C=CCN(C=O)Cc1ccco1", "product": "C=CCNCc1ccco1 + O=CO", "reaction_enthalpy_kcal_per_mol": 8.8}
{"substituent": "propargyl", "molecule": "C#CCCN(C=O)CC=C", "product": "C#CCCNCC=C + O=CO", "reaction_enthalpy_kcal_per_mol": 9.1}
{"substituent": "tert-butyl", "molecule": "C=CCN(C=O)CC(C)(C)C", "product": "C=CCNCC(C)(C)C + O=CO", "reaction_enthalpy_kcal_per_mol": 9.1}
{"substituent": "H", "molecule": "C=CCN(C)C=O", "product": "C=CCNC + O=CO", "reaction_enthalpy_kcal_per_mol": 9.1}

**Proton affinity**

{"substituent": "cyano", "molecule": "N#CCC(=O)CCl", "product": "N#CCC(=[OH+])CCl", "proton_affinity_kcal_per_mol": 180.0}
{"substituent": "nitro", "molecule": "O=C(CCl)C[N+](=O)[O-]", "product": "O=[N+]([O-])CC(=[OH+])CCl", "proton_affinity_kcal_per_mol": 183.2}
{"substituent": "trifluoromethyl", "molecule": "O=C(CCl)CC(F)(F)F", "product": "[OH+]=C(CCl)CC(F)(F)F", "proton_affinity_kcal_per_mol": 183.4}
{"substituent": "chloro", "molecule": "O=C(CCl)CCl", "product": "[OH+]=C(CCl)CCl", "proton_affinity_kcal_per_mol": 185.1}
{"substituent": "fluoro", "molecule": "O=C(CF)CCl", "product": "[OH+]=C(CF)CCl", "proton_affinity_kcal_per_mol": 185.5}
{"substituent": "bromo", "molecule": "O=C(CCl)CBr", "product": "[OH+]=C(CCl)CBr", "proton_affinity_kcal_per_mol": 187.6}
{"substituent": "hydroxy", "molecule": "O=C(CO)CCl", "product": "OCC(=[OH+])CCl", "proton_affinity_kcal_per_mol": 189.5}
{"substituent": "ethynyl", "molecule": "C#CCC(=O)CCl", "product": "C#CCC(=[OH+])CCl", "proton_affinity_kcal_per_mol": 190.2}
{"substituent": "methylsulfonyl", "molecule": "CS(=O)(=O)CC(=O)CCl", "product": "CS(=O)(=O)CC(=[OH+])CCl", "proton_affinity_kcal_per_mol": 190.9}
{"substituent": "mercapto", "molecule": "O=C(CS)CCl", "product": "[OH+]=C(CS)CCl", "proton_affinity_kcal_per_mol": 192.7}
{"substituent": "acetyl", "molecule": "CC(=O)CC(=O)CCl", "product": "CC(=O)CC(=[OH+])CCl", "proton_affinity_kcal_per_mol": 193.7}
{"substituent": "formyl", "molecule": "O=CCC(=O)CCl", "product": "O=CCC(=[OH+])CCl", "proton_affinity_kcal_per_mol": 193.8}
{"substituent": "methyl", "molecule": "CCC(=O)CCl", "product": "CCC(=[OH+])CCl", "proton_affinity_kcal_per_mol": 193.9}
{"substituent": "vinyl", "molecule": "C=CCC(=O)CCl", "product": "C=CCC(=[OH+])CCl", "proton_affinity_kcal_per_mol": 195.0}
{"substituent": "methoxy", "molecule": "COCC(=O)CCl", "product": "COCC(=[OH+])CCl", "proton_affinity_kcal_per_mol": 195.3}
{"substituent": "2-thienyl", "molecule": "O=C(CCl)Cc1cccs1", "product": "[OH+]=C(CCl)Cc1cccs1", "proton_affinity_kcal_per_mol": 195.5}
{"substituent": "ethyl", "molecule": "CCCC(=O)CCl", "product": "CCCC(=[OH+])CCl", "proton_affinity_kcal_per_mol": 195.9}
{"substituent": "carboxy", "molecule": "O=C(O)CC(=O)CCl", "product": "O=C(O)CC(=[OH+])CCl", "proton_affinity_kcal_per_mol": 196.8}
{"substituent": "cyclopropyl", "molecule": "O=C(CCl)CC1CC1", "product": "[OH+]=C(CCl)CC1CC1", "proton_affinity_kcal_per_mol": 197.0}
{"substituent": "isopropyl", "molecule": "CC(C)CC(=O)CCl", "product": "CC(C)CC(=[OH+])CCl", "proton_affinity_kcal_per_mol": 197.2}
{"substituent": "phenyl", "molecule": "O=C(CCl)Cc1ccccc1", "product": "[OH+]=C(CCl)Cc1ccccc1", "proton_affinity_kcal_per_mol": 197.8}
{"substituent": "dihydroxyboryl", "molecule": "O=C(CCl)CB(O)O", "product": "OB(O)CC(=[OH+])CCl", "proton_affinity_kcal_per_mol": 198.3}
{"substituent": "tert-butyl", "molecule": "CC(C)(C)CC(=O)CCl", "product": "CC(C)(C)CC(=[OH+])CCl", "proton_affinity_kcal_per_mol": 199.0}
{"substituent": "hydroxymethyl", "molecule": "O=C(CCl)CCO", "product": "OCCC(=[OH+])CCl", "proton_affinity_kcal_per_mol": 199.8}
{"substituent": "benzyl", "molecule": "O=C(CCl)CCc1ccccc1", "product": "[OH+]=C(CCl)CCc1ccccc1", "proton_affinity_kcal_per_mol": 200.5}